Conformers (computed, gas phase, atoms numbered as in the SMILES, hydrogens last, from a machine-learned potential, ±0.4 kJ/mol)

**CC(=O)C[C@H]1CC[C@@H](C(F)F)C1=O**

conformer	shape	relative energy (kJ/mol)
1	C1-C2-C4-C5 -173°; C2-C4-C5-C6 73°; C7-C8-C9-F10 -66°	0.00
2	C1-C2-C4-C5 142°; C2-C4-C5-C6 171°; C7-C8-C9-F10 -67°	1.42
3	C1-C2-C4-C5 -177°; C2-C4-C5-C6 -65°; C7-C8-C9-F10 -64°	4.18
4	C1-C2-C4-C5 -177°; C2-C4-C5-C6 74°; C7-C8-C9-F10 -64°	4.22
5	C1-C2-C4-C5 -174°; C2-C4-C5-C6 72°; C7-C8-C9-F10 64°	10.33

**O=Cc1cccc(CC[N+](=O)[O-])c1**

conformer	shape	relative energy (kJ/mol)
1	O1-C2-C3-C4 179°; C6-C7-C8-C9 94°; C7-C8-C9-N10 -62°; C8-C9-N10-O11 128°	0.00
2	O1-C2-C3-C4 1°; C6-C7-C8-C9 87°; C7-C8-C9-N10 62°; C8-C9-N10-O11 -129°	1.57
3	O1-C2-C3-C4 179°; C6-C7-C8-C9 -93°; C7-C8-C9-N10 178°; C8-C9-N10-O11 -89°	3.80
4	O1-C2-C3-C4 -180°; C6-C7-C8-C9 -86°; C7-C8-C9-N10 179°; C8-C9-N10-O11 -67°	3.95
5	O1-C2-C3-C4 180°; C6-C7-C8-C9 -92°; C7-C8-C9-N10 178°; C8-C9-N10-O11 69°	4.03

**CC(=O)Nc1cc(C2CCC2)no1**

conformer	shape	relative energy (kJ/mol)
1	C1-C2-N4-C5 -177°; C2-N4-C5-C6 -1°; C6-C7-C8-C9 52°	0.00
2	C1-C2-N4-C5 180°; C2-N4-C5-C6 0°; C6-C7-C8-C9 -180°	2.08
3	C1-C2-N4-C5 -178°; C2-N4-C5-C6 0°; C6-C7-C8-C9 -77°	4.38
4	C1-C2-N4-C5 0°; C2-N4-C5-C6 0°; C6-C7-C8-C9 -53°	11.08

**NCc1cc(O)[nH]n1**

conformer	shape	relative energy (kJ/mol)
1	H9-N1-C2-C3 -65°; N1-C2-C3-C4 -41°; C4-C5-O6-H14 -1°	0.00
2	H9-N1-C2-C3 57°; N1-C2-C3-C4 180°; C4-C5-O6-H14 0°	0.04

**NC(=O)[C@H]1O[C@@H]1c1ccc(F)cc1**

conformer	shape	relative energy (kJ/mol)
1	H14-N1-C2-O3 -169°; N1-C2-C4-O5 -8°; O5-C6-C7-C8 -20°	0.00
2	H14-N1-C2-O3 -170°; N1-C2-C4-O5 -7°; O5-C6-C7-C8 -118°	8.31

**CC#CC/C(=N/CC(C)=O)OC**

conformer	shape	relative energy (kJ/mol)
1	C3-C4-C5-N6 122°; C5-N6-C7-C8 -68°; N6-C7-C8-C9 -173°; C4-C5-O11-C12 -34°	0.00
2	C3-C4-C5-N6 -110°; C5-N6-C7-C8 178°; N6-C7-C8-C9 22°; C4-C5-O11-C12 11°	1.83
3	C3-C4-C5-N6 110°; C5-N6-C7-C8 -180°; N6-C7-C8-C9 14°; C4-C5-O11-C12 -12°	2.08
4	C3-C4-C5-N6 -109°; C5-N6-C7-C8 -180°; N6-C7-C8-C9 -20°; C4-C5-O11-C12 11°	2.13
5	C3-C4-C5-N6 -110°; C5-N6-C7-C8 -92°; N6-C7-C8-C9 18°; C4-C5-O11-C12 18°	2.25